Effects of one substituent (computed, gas phase, 298.15 K, from a machine-learned potential, ±3 kJ/mol)

**Bond dissociation enthalpy**

substituent: molecule, product, bond dissociation enthalpy (kJ/mol)
- amino: CC(=O)OCNC(=O)NCN, CC(=O)OCN[C]=O + [NH]CN, 393.8
- aminomethyl: CC(=O)OCNC(=O)NCCN, CC(=O)OCN[C]=O + [NH]CCN, 399.4
- isopropyl: CC(=O)OCNC(=O)NCC(C)C, CC(=O)OCN[C]=O + CC(C)C[NH], 400.1
- methylthio: CSCNC(=O)NCOC(C)=O, CSC[NH] + CC(=O)OCN[C]=O, 402.1
- mercapto: CC(=O)OCNC(=O)NCS, CC(=O)OCN[C]=O + [NH]CS, 402.7
- trifluoromethyl: CC(=O)OCNC(=O)NCC(F)(F)F, CC(=O)OCN[C]=O + [NH]CC(F)(F)F, 403.9
- methoxy: COCNC(=O)NCOC(C)=O, COC[NH] + CC(=O)OCN[C]=O, 405.3
- phenyl: CC(=O)OCNC(=O)NCc1ccccc1, CC(=O)OCN[C]=O + [NH]Cc1ccccc1, 405.7

**Hydrogenation of the C=O bond with [H][H]**

substituent: molecule, product, reaction enthalpy (kJ/mol)
- cyano: N#CC1CCCC1=O, N#CC1CCCC1O, -67.8
- methoxy: COC1CCCC1=O, COC1CCCC1O, -65.2
- acetamido: CC(=O)NC1CCCC1=O, CC(=O)NC1CCCC1O, -61.3
- 4-chlorophenyl: O=C1CCCC1c1ccc(Cl)cc1, OC1CCCC1c1ccc(Cl)cc1, -56.9
- 4-fluorophenyl: O=C1CCCC1c1ccc(F)cc1, OC1CCCC1c1ccc(F)cc1, -56.8
- 4-pyridyl: O=C1CCCC1c1ccncc1, OC1CCCC1c1ccncc1, -55.2
- carbamoyl: NC(=O)C1CCCC1=O, NC(=O)C1CCCC1O, -51.3
- 2-hydroxyethyl: O=C1CCCC1CCO, OCCC1CCCC1O, -50.5

**Oxime formation with NO**

substituent: molecule, product, reaction enthalpy (kJ/mol)
- cyano: N#CCC(=O)C(O)C(=O)O, N#CCC(=NO)C(O)C(=O)O + O, -45.7
- H: CC(=O)C(O)C(=O)O, CC(=NO)C(O)C(=O)O + O, -41.3
- 4-methylphenyl: Cc1ccc(CC(=O)C(O)C(=O)O)cc1, Cc1ccc(CC(=NO)C(O)C(=O)O)cc1 + O, -37.9
- vinyl: C=CCC(=O)C(O)C(=O)O, C=CCC(=NO)C(O)C(=O)O + O, -37.6
- 4-fluorophenyl: O=C(O)C(O)C(=O)Cc1ccc(F)cc1, O=C(O)C(O)C(Cc1ccc(F)cc1)=NO + O, -37.3
- dimethylphosphino: CP(C)CC(=O)C(O)C(=O)O, CP(C)CC(=NO)C(O)C(=O)O + O, -33.5
- trimethylsilyl: C[Si](C)(C)CC(=O)C(O)C(=O)O, C[Si](C)(C)CC(=NO)C(O)C(=O)O + O, -32.2
- hydroxy: O=C(O)C(O)C(=O)CO, O=C(O)C(O)C(CO)=NO + O, -24.3